Computed geometry and vibrations of CC(=O)N[C@H](C#N)c1ccccc1, C10H10N2O (isolated molecules, Å, at the energy minimum)

23
C10H10N2O
N 3.172 -0.725 -1.815
C -2.682 -1.055 -1.667
H 0.123 2.608 2.662
N 1.372 0.768 0.625
C 2.338 -0.654 -1.017
H 0.478 -0.355 -2.674
C -1.629 -0.742 -2.517
C 1.258 -0.523 -0.029
H -1.804 -0.618 -3.576
H 1.397 1.593 0.051
C -0.110 -0.746 -0.646
C -0.342 -0.588 -2.008
H -3.264 -1.474 0.358
H 1.671 2.311 3.446
H 1.625 3.002 1.808
C -2.448 -1.221 -0.305
H -3.680 -1.175 -2.063
O 0.949 -0.078 2.678
C -1.167 -1.067 0.207
C 1.147 0.889 1.966
H 1.421 -1.261 0.757
C 1.154 2.300 2.492
H -0.978 -1.189 1.266

Frequencies (harmonic, cm-1): 23, 40, 56, 62, 113, 124, 194, 237, 305, 332, 399, 410, 427, 442, 523, 576, 604, 625, 640, 654, 713, 772, 839, 868, 938, 963, 991, 998, 1013, 1018, 1030, 1053, 1060, 1106, 1128, 1176, 1206, 1222, 1260, 1298, 1334, 1346, 1376, 1408, 1478, 1491, 1496, 1532, 1538, 1636, 1653, 1751, 2297, 3059, 3087, 3138, 3163, 3181, 3185, 3193, 3202, 3211, 3644
Zero-point energy: 4.949 eV
Entropy at 298.15 K (vibrations below 60 cm^-1 counted as 60): 468.1 J/(mol K)
Rotational constants (GHz): 1.100, 0.600, 0.439